Conformers of NC(=O)c1cc(O)ccn1 (computed, isolated molecules, atoms numbered as in the SMILES, hydrogens last, ±0.1 kcal/mol):

| conformer | shape | relative energy (kcal/mol) |
| --- | --- | --- |
| 1 | H11-N1-C2-O3 -179°; N1-C2-C4-C5 -180°; C5-C6-O7-H14 0° | 0.00 |
| 2 | H11-N1-C2-O3 180°; N1-C2-C4-C5 180°; C5-C6-O7-H14 -179° | 0.94 |